Calculated bonds broken and formed (isolated molecules, 298.15 K, bond dissociation enthalpies in kJ/mol, from a machine-learned potential, ±2 kJ/mol):

Nc1coc(Cl)n1 + OO → NO + Oc1coc(Cl)n1
Broken: N-C in Nc1coc(Cl)n1 463.5, O-O in OO 209.5
Formed: N-O in NO 265.9, C-O in Oc1coc(Cl)n1 494.5
ΔH = 673.0 - 760.4 = -87.4 kJ/mol

O=C(C1CC1)C1CC1 + OO → OC1CC1 + O=C(O)C1CC1
Broken: C-C in O=C(C1CC1)C1CC1 402.1, O-O in OO 209.5
Formed: C-O in OC1CC1 429.6, C-O in O=C(O)C1CC1 458.6
ΔH = 611.6 - 888.2 = -276.6 kJ/mol